Calculated conformers (gas phase, atoms numbered as in the SMILES, hydrogens last, ±0.1 kcal/mol)

NC[C@@H](CC(=O)O)c1ccc(Cl)cc1

| conformer | shape | ΔE (kcal/mol) |
| --- | --- | --- |
| 1 | H15-N1-C2-C3 -76°; N1-C2-C3-C4 -63°; C2-C3-C4-C5 -75°; C3-C4-C5-O6 -2°; C4-C5-O7-H22 179° | 0.00 |
| 2 | H15-N1-C2-C3 -171°; N1-C2-C3-C4 62°; C2-C3-C4-C5 -166°; C3-C4-C5-O6 23°; C4-C5-O7-H22 -178° | 0.21 |
| 3 | H15-N1-C2-C3 -178°; N1-C2-C3-C4 176°; C2-C3-C4-C5 -170°; C3-C4-C5-O6 23°; C4-C5-O7-H22 -178° | 0.54 |
| 4 | H15-N1-C2-C3 -160°; N1-C2-C3-C4 -48°; C2-C3-C4-C5 -55°; C3-C4-C5-O6 93°; C4-C5-O7-H22 178° | 0.86 |
| 5 | H15-N1-C2-C3 55°; N1-C2-C3-C4 64°; C2-C3-C4-C5 -170°; C3-C4-C5-O6 31°; C4-C5-O7-H22 -178° | 1.46 |

NN[C@@H]1CCCN(C(N)=O)[C@@H]([N+](=O)[O-])NC1

| conformer | shape | ΔE (kcal/mol) |
| --- | --- | --- |
| 1 | H17-N1-N2-C3 155°; N1-N2-C3-C4 58°; C6-N7-C8-N9 -6°; N7-C8-N9-H27 29°; N7-C11-N12-O13 -3° | 0.00 |
| 2 | H17-N1-N2-C3 155°; N1-N2-C3-C4 -68°; C6-N7-C8-N9 170°; N7-C8-N9-H27 -176°; N7-C11-N12-O13 146°; hydrogen bond N9-H···O14 2.23 Å | 0.18 |
| 3 | H17-N1-N2-C3 -33°; N1-N2-C3-C4 -171°; C6-N7-C8-N9 -5°; N7-C8-N9-H27 28°; N7-C11-N12-O13 -5° | 0.20 |
| 4 | H17-N1-N2-C3 -88°; N1-N2-C3-C4 -167°; C6-N7-C8-N9 168°; N7-C8-N9-H27 -40°; N7-C11-N12-O13 89°; hydrogen bond N9-H···O14 2.26 Å | 0.98 |
| 5 | H17-N1-N2-C3 -153°; N1-N2-C3-C4 -165°; C6-N7-C8-N9 9°; N7-C8-N9-H27 168°; N7-C11-N12-O13 -106° | 1.60 |

COc1ccc(CSCc2ccc(Cl)cc2)cc1

| conformer | shape | ΔE (kcal/mol) |
| --- | --- | --- |
| 1 | C1-O2-C3-C4 -178°; C5-C6-C7-S8 125°; C6-C7-S8-C9 -56°; C7-S8-C9-C10 82°; S8-C9-C10-C11 57° | 0.00 |
| 2 | C1-O2-C3-C4 180°; C5-C6-C7-S8 55°; C6-C7-S8-C9 57°; C7-S8-C9-C10 60°; S8-C9-C10-C11 -126° | 0.20 |
| 3 | C1-O2-C3-C4 -1°; C5-C6-C7-S8 119°; C6-C7-S8-C9 -80°; C7-S8-C9-C10 59°; S8-C9-C10-C11 -131° | 0.21 |
| 4 | C1-O2-C3-C4 -179°; C5-C6-C7-S8 -56°; C6-C7-S8-C9 -60°; C7-S8-C9-C10 -62°; S8-C9-C10-C11 124° | 0.23 |
| 5 | C1-O2-C3-C4 1°; C5-C6-C7-S8 55°; C6-C7-S8-C9 60°; C7-S8-C9-C10 62°; S8-C9-C10-C11 -123° | 0.39 |

C=CCc1cc(C(C)C)n[nH]1

| conformer | shape | ΔE (kcal/mol) |
| --- | --- | --- |
| 1 | C1-C2-C3-C4 116°; C2-C3-C4-C5 139°; C5-C6-C7-C8 -67° | 0.00 |
| 2 | C1-C2-C3-C4 114°; C2-C3-C4-C5 140°; C5-C6-C7-C8 -18° | 0.30 |
| 3 | C1-C2-C3-C4 -4°; C2-C3-C4-C5 103°; C5-C6-C7-C8 60° | 0.45 |
| 4 | C1-C2-C3-C4 -4°; C2-C3-C4-C5 103°; C5-C6-C7-C8 116° | 0.82 |
| 5 | C1-C2-C3-C4 120°; C2-C3-C4-C5 -27°; C5-C6-C7-C8 -54° | 0.90 |

C#CCC(CC#C)(OC)OC

| conformer | shape | ΔE (kcal/mol) |
| --- | --- | --- |
| 1 | C2-C3-C4-C5 64°; C3-C4-C5-C6 64°; C3-C4-O8-C9 -53°; C3-C4-O10-C11 -174° | 0.00 |
| 2 | C2-C3-C4-C5 -53°; C3-C4-C5-C6 -54°; C3-C4-O8-C9 -57°; C3-C4-O10-C11 -178° | 2.30 |
| 3 | C2-C3-C4-C5 -67°; C3-C4-C5-C6 167°; C3-C4-O8-C9 179°; C3-C4-O10-C11 54° | 2.74 |
| 4 | C2-C3-C4-C5 163°; C3-C4-C5-C6 52°; C3-C4-O8-C9 179°; C3-C4-O10-C11 57° | 3.83 |
| 5 | C2-C3-C4-C5 -81°; C3-C4-C5-C6 56°; C3-C4-O8-C9 179°; C3-C4-O10-C11 55° | 4.28 |

F[C@@H]1CC[C@H]2N[C@@H]12

| conformer | shape | ΔE (kcal/mol) |
| --- | --- | --- |
| 1 | differs in other angles | 0.00 |
| 2 | differs in other angles | 1.20 |

15
F[C@@H]1CC[C@H]2N[C@@H]12 conformer 1, 0.00 kcal/mol
F -1.4882 1.7288 -0.0567
C -1.1318 0.4759 0.4507
C 0.2036 0.5764 1.1777
C 1.2765 0.3977 0.0891
C 0.5976 -0.4725 -0.9393
N -0.1010 -1.6196 -0.3241
C -0.8631 -0.4210 -0.7246
H -1.9507 0.1466 1.0876
H 0.2773 1.5261 1.7021
H 0.2668 -0.2287 1.9052
H 2.1868 -0.0528 0.4815
H 1.5338 1.3546 -0.3655
H 1.0132 -0.5937 -1.9286
H -0.2408 -2.3371 -1.0257
H -1.5802 -0.4807 -1.5293

15
F[C@@H]1CC[C@H]2N[C@@H]12 conformer 2, 1.20 kcal/mol
F 1.3854 -1.7255 -0.4712
C 0.9581 -0.4205 -0.7291
C 1.0212 0.3909 0.5598
C -0.3281 0.1424 1.2559
C -1.2841 -0.1497 0.1225
N -1.2631 0.7622 -1.0262
C -0.5002 -0.4899 -1.0887
H 1.5998 -0.0356 -1.5212
H 1.1639 1.4461 0.3279
H 1.8737 0.0754 1.1562
H -0.2690 -0.7317 1.9044
H -0.6428 0.9895 1.8649
H -2.2438 -0.6006 0.3259
H -0.6524 1.5520 -0.8492
H -0.8186 -1.2051 -1.8320